## Deprotonation enthalpies (computed, gas phase, 298.15 K, from a machine-learned potential, ±0.02 eV)

### C=Cc1cscc1N

ion formed: atom; deprotonation enthalpy (eV)
C=Cc1cscc1[NH-]: N; 15.815

### O=C(O)Cc1n[nH]c(B(O)O)n1

O=C(O)Cc1n[n-]c(B(O)O)n1: N; 14.187
O=C(O)Cc1n[nH]c(B([O-])O)n1: O; 14.551
O=C([O-])Cc1n[nH]c(B(O)O)n1: O; 14.814
O=C(O)[CH-]c1n[nH]c(B(O)O)n1: C; 15.152

### CON1CCCC1=O

CON1CC[CH-]C1=O: C; 15.951

### SC1COO1

[S-]C1COO1: S; 14.661

### C#CCC1C(=O)NC1C(C)=O

C#CCC1C(=O)[N-]C1C(C)=O: N; 14.994
C#CCC1C(=O)NC1C([CH2-])=O: C; 15.305
C#CCC1C(=O)N[C-]1C(C)=O: C; 15.522
C#CC[C-]1C(=O)NC1C(C)=O: C; 15.657
[C-]#CCC1C(=O)NC1C(C)=O: C; 15.837

### C#Cc1ccc2nc(S(C)(=O)=O)[nH]c2c1

C#Cc1ccc2nc(S(C)(=O)=O)[n-]c2c1: N; 14.029
C#Cc1ccc2nc(S([CH2-])(=O)=O)[nH]c2c1: C; 15.233
[C-]#Cc1ccc2nc(S(C)(=O)=O)[nH]c2c1: C; 15.785

### CSc1cc(S(C)(=O)=O)[nH]n1

CSc1cc(S(C)(=O)=O)[n-]n1: N; 14.310
[CH2-]S(=O)(=O)c1cc(SC)n[nH]1: C; 15.360